Effects of one substituent, calculated (gas phase, 298.15 K, ±0.03 eV):

Bond dissociation enthalpy

substituent,molecule,product,bond dissociation enthalpy (eV)
methylsulfonyl,C=CC(SC#N)S(C)(=O)=O,C=CC([S])S(C)(=O)=O + [C]#N,4.321
cyanomethyl,C=CC(CC#N)SC#N,C=CC([S])CC#N + [C]#N,4.399
acetyl,C=CC(SC#N)C(C)=O,C=CC([S])C(C)=O + [C]#N,4.432
4-chlorophenyl,C=CC(SC#N)c1ccc(Cl)cc1,C=CC([S])c1ccc(Cl)cc1 + [C]#N,4.432
methyl,C=CC(C)SC#N,C=CC(C)[S] + [C]#N,4.454
methoxymethyl,C=CC(COC)SC#N,C=CC([S])COC + [C]#N,4.454
2-oxopropyl,C=CC(CC(C)=O)SC#N,C=CC([S])CC(C)=O + [C]#N,4.470
2-hydroxyethyl,C=CC(CCO)SC#N,C=CC([S])CCO + [C]#N,4.488

substituent,molecule,product,bond dissociation enthalpy (eV)
dihydroxyboryl,C[Si](C)(C)CC(O)B(O)O,C[Si](C)(C)CC([O])B(O)O + [H],4.312
H,C[Si](C)(C)CCO,C[Si](C)(C)CC[O] + [H],4.557
4-aminophenyl,C[Si](C)(C)CC(O)c1ccc(N)cc1,C[Si](C)(C)CC([O])c1ccc(N)cc1 + [H],4.566
4-fluorophenyl,C[Si](C)(C)CC(O)c1ccc(F)cc1,C[Si](C)(C)CC([O])c1ccc(F)cc1 + [H],4.568
hydroxy,C[Si](C)(C)CC(O)O,C[Si](C)(C)CC([O])O + [H],4.577
hydroxymethyl,C[Si](C)(C)CC(O)CO,C[Si](C)(C)CC([O])CO + [H],4.628
cyano,C[Si](C)(C)CC(O)C#N,C[Si](C)(C)CC([O])C#N + [H],4.628

Proton affinity

substituent,molecule,product,proton affinity (eV)
trifluoromethyl,O=C(CCc1ccccc1)NCC(F)(F)F,[OH+]=C(CCc1ccccc1)NCC(F)(F)F,9.236
fluoro,O=C(CCc1ccccc1)NCF,[OH+]=C(CCc1ccccc1)NCF,9.264
mercapto,O=C(CCc1ccccc1)NCS,[OH+]=C(CCc1ccccc1)NCS,9.356
acetoxy,CC(=O)OCNC(=O)CCc1ccccc1,CC(=O)OCNC(=[OH+])CCc1ccccc1,9.357
carboxy,O=C(O)CNC(=O)CCc1ccccc1,O=C(O)CNC(=[OH+])CCc1ccccc1,9.468
methylthio,CSCNC(=O)CCc1ccccc1,CSCNC(=[OH+])CCc1ccccc1,9.472
formyl,O=CCNC(=O)CCc1ccccc1,O=CCNC(=[OH+])CCc1ccccc1,9.486
isopropyl,CC(C)CNC(=O)CCc1ccccc1,CC(C)CNC(=[OH+])CCc1ccccc1,9.607